Calculated bond dissociation enthalpies (isolated molecules, 298.15 K, from a machine-learned potential, ±0.03 eV):

NCc1ccc2cccc(C(F)(F)F)c2c1:

| bond | radicals formed | bond dissociation enthalpy (eV) |
| --- | --- | --- |
| C-F | NCc1ccc2cccc([C](F)F)c2c1 + fluorine atom ([F]) | 5.144 |
| C-H | NCc1ccc2cc[c]c(C(F)(F)F)c2c1 + hydrogen atom ([H]) | 4.936 |
| C-H | NCc1ccc2c[c]cc(C(F)(F)F)c2c1 + hydrogen atom ([H]) | 4.921 |
| C-H | NCc1ccc2[c]ccc(C(F)(F)F)c2c1 + hydrogen atom ([H]) | 4.911 |
| C-H | NCc1[c]cc2cccc(C(F)(F)F)c2c1 + hydrogen atom ([H]) | 4.903 |
| C-H | NCc1c[c]c2cccc(C(F)(F)F)c2c1 + hydrogen atom ([H]) | 4.901 |
| C-H | NCc1[c]c2c(C(F)(F)F)cccc2cc1 + hydrogen atom ([H]) | 4.899 |
| C-C | NCc1ccc2ccc[c]c2c1 + F[C](F)F | 4.772 |
| N-H | [NH]Cc1ccc2cccc(C(F)(F)F)c2c1 + hydrogen atom ([H]) | 4.353 |
| C-C | [CH2]N + FC(F)(F)c1cccc2cc[c]cc12 | 4.173 |
| C-H | N[CH]c1ccc2cccc(C(F)(F)F)c2c1 + hydrogen atom ([H]) | 3.393 |
| C-N | amino radical ([NH2]) + [CH2]c1ccc2cccc(C(F)(F)F)c2c1 | 3.155 |

NCc1ccc2cccc(C3CC3)c2c1:

| bond | radicals formed | bond dissociation enthalpy (eV) |
| --- | --- | --- |
| C-H | NCc1ccc2[c]ccc(C3CC3)c2c1 + hydrogen atom ([H]) | 4.906 |
| C-H | NCc1c[c]c2cccc(C3CC3)c2c1 + hydrogen atom ([H]) | 4.887 |
| C-H | NCc1[c]c2c(C3CC3)cccc2cc1 + hydrogen atom ([H]) | 4.882 |
| C-H | NCc1ccc2c[c]cc(C3CC3)c2c1 + hydrogen atom ([H]) | 4.881 |
| C-H | NCc1[c]cc2cccc(C3CC3)c2c1 + hydrogen atom ([H]) | 4.878 |
| C-H | NCc1ccc2cc[c]c(C3CC3)c2c1 + hydrogen atom ([H]) | 4.877 |
| C-C | NCc1ccc2ccc[c]c2c1 + [CH]1CC1 | 4.868 |
| C-H | NCc1ccc2cccc(C3[CH]C3)c2c1 + hydrogen atom ([H]) | 4.712 |
| N-H | [NH]Cc1ccc2cccc(C3CC3)c2c1 + hydrogen atom ([H]) | 4.360 |
| C-C | [CH2]N + [c]1ccc2cccc(C3CC3)c2c1 | 4.141 |
| C-H | NCc1ccc2cccc([C]3CC3)c2c1 + hydrogen atom ([H]) | 4.133 |
| C-H | N[CH]c1ccc2cccc(C3CC3)c2c1 + hydrogen atom ([H]) | 3.416 |
| C-N | amino radical ([NH2]) + [CH2]c1ccc2cccc(C3CC3)c2c1 | 3.135 |

NCc1ccc2cccc(CN)c2c1:

| bond | radicals formed | bond dissociation enthalpy (eV) |
| --- | --- | --- |
| C-H | NCc1ccc2[c]ccc(CN)c2c1 + hydrogen atom ([H]) | 4.906 |
| C-H | NCc1c[c]c2cccc(CN)c2c1 + hydrogen atom ([H]) | 4.888 |
| C-H | NCc1ccc2c[c]cc(CN)c2c1 + hydrogen atom ([H]) | 4.883 |
| C-H | NCc1[c]cc2cccc(CN)c2c1 + hydrogen atom ([H]) | 4.881 |
| C-H | NCc1ccc2cc[c]c(CN)c2c1 + hydrogen atom ([H]) | 4.876 |
| C-H | NCc1[c]c2c(CN)cccc2cc1 + hydrogen atom ([H]) | 4.831 |
| N-H | [NH]Cc1cccc2ccc(CN)cc12 + hydrogen atom ([H]) | 4.328 |
| N-H | [NH]Cc1ccc2cccc(CN)c2c1 + hydrogen atom ([H]) | 4.328 |
| C-C | [CH2]N + NCc1cccc2cc[c]cc12 | 4.149 |
| C-C | NCc1ccc2ccc[c]c2c1 + [CH2]N | 4.125 |
| C-H | N[CH]c1cccc2ccc(CN)cc12 + hydrogen atom ([H]) | 3.455 |
| C-H | N[CH]c1ccc2cccc(CN)c2c1 + hydrogen atom ([H]) | 3.413 |
| C-N | amino radical ([NH2]) + [CH2]c1ccc2cccc(CN)c2c1 | 3.137 |
| C-N | [CH2]c1cccc2ccc(CN)cc12 + amino radical ([NH2]) | 3.122 |